Reaction enthalpies from bond strengths, calculated (gas phase, 298.15 K, bond dissociation enthalpies in kJ/mol, ±1.9 kJ/mol):

O=C=CC1CC1 + F → FC1CC1 + C=C=O: ΔH 50.2 kJ/mol
  broken: C-C in O=C=CC1CC1 424.4, F-H in F 570.3
  formed: C-F in FC1CC1 501.2, C-H in C=C=O 443.3

O=C=CC1CO1 + BrBr → O=C=CBr + BrC1CO1: ΔH 17.8 kJ/mol
  broken: C-C in O=C=CC1CO1 412.0, Br-Br in BrBr 192.5
  formed: C-Br in O=C=CBr 276.1, C-Br in BrC1CO1 310.6

O=C=CCC(=O)O + C → CO + O=C=CCC=O: ΔH 135.9 kJ/mol
  broken: O-C in O=C=CCC(=O)O 455.4, C-H in C 438.0
  formed: O-C in CO 384.1, C-H in O=C=CCC=O 373.4